# Conformers, computed (gas phase, atoms numbered as in the SMILES, hydrogens last, ±0.1 kcal/mol)

## CSCC#CCC(C)(C)C

| conformer | shape | ΔE (kcal/mol) |
| --- | --- | --- |
| 1 | C1-S2-C3-C4 63°; C5-C6-C7-C8 -59° | 0.00 |
| 2 | C1-S2-C3-C4 -61°; C5-C6-C7-C8 -179° | 0.09 |
| 3 | C1-S2-C3-C4 -60°; C5-C6-C7-C8 180° | 0.38 |
| 4 | C1-S2-C3-C4 -60°; C5-C6-C7-C8 -60° | 0.39 |
| 5 | C1-S2-C3-C4 -61°; C5-C6-C7-C8 -61° | 0.49 |

## CSCC#CCC(C)=O

| conformer | shape | ΔE (kcal/mol) |
| --- | --- | --- |
| 1 | C1-S2-C3-C4 -62°; C5-C6-C7-C8 -45° | 0.00 |
| 2 | C1-S2-C3-C4 63°; C5-C6-C7-C8 38° | 0.02 |
| 3 | C1-S2-C3-C4 63°; C5-C6-C7-C8 -36° | 0.31 |
| 4 | C1-S2-C3-C4 -58°; C5-C6-C7-C8 -175° | 0.36 |
| 5 | C1-S2-C3-C4 -60°; C5-C6-C7-C8 -39° | 0.56 |